# Enthalpies of isomers (calculated, gas phase, 298.15 K)

## C5H7FO3 (±0.008 eV)

isomer: enthalpy above the lowest of these (eV)
CC(=O)O[C@@H](O)/C=C\F: 0.008
CC(=O)O[C@@H](O)/C=C/F: 0.000

## C6H15N (±0.014 eV)

CCC(C)(C)CN: 0.000
CN(C)C(C)(C)C: 0.508

## C9H10F2 (±0.02 eV)

CC#C/C=C\[C@@H]1C[C@@H]1C(F)F: 1.041
C=C/C=C/C=C/C=C/C(F)F: 0.000

## C9H9FO (±0.009 eV)

C[C@@H]1O[C@@H]1c1ccc(F)cc1: 0.033
C[C@@H]1O[C@H]1c1ccc(F)cc1: 0.000